**Proton affinities (computed, isolated molecules, 298.15 K, machine-learned potential, ±0.02 eV)**

**CC(=O)Oc1ccc(C2CC2)o1**

ion formed: atom; proton affinity (eV)
CC(=[OH+])Oc1ccc(C2CC2)o1: O; 8.622

**CC(=O)Oc1ccc(C=O)o1**

CC(=O)Oc1ccc(C=[OH+])o1: O; 9.156
CC(=[OH+])Oc1ccc(C=O)o1: O; 8.278

**CC(=O)Oc1ccc(CN)o1**

CC(=O)Oc1ccc(C[NH3+])o1: N; 9.596
CC(=[OH+])Oc1ccc(CN)o1: O; 8.671